## Calculated deprotonation enthalpies (gas phase, 298.15 K, from a machine-learned potential, ±0.5 kcal/mol)

### O=C=NCC=O

ion formed	atom	deprotonation enthalpy (kcal/mol)
O=C=N[CH-]C=O	C	347.4

### CCc1[nH]ncc1C=O

ion formed	atom	deprotonation enthalpy (kcal/mol)
CCc1[n-]ncc1C=O	N	339.0

### OCC(CCc1ccccc1)C(F)(F)F

ion formed	atom	deprotonation enthalpy (kcal/mol)
[O-]CC(CCc1ccccc1)C(F)(F)F	O	360.3